**Proton affinity by substituent (calculated, gas phase, 298.15 K, ±2 kJ/mol)**

substituent: molecule, product, proton affinity (kJ/mol)
trifluoromethyl: O=Cc1nccc(C(F)(F)F)n1, O=Cc1nc(C(F)(F)F)cc[nH+]1, 857
fluoro: O=Cc1nccc(F)n1, O=Cc1nc(F)cc[nH+]1, 871
cyanomethyl: N#CCc1ccnc(C=O)n1, N#CCc1cc[nH+]c(C=O)n1, 876
H: O=Cc1ncccn1, O=Cc1nccc[nH+]1, 889
ethynyl: C#Cc1ccnc(C=O)n1, C#Cc1cc[nH+]c(C=O)n1, 897
acetoxy: CC(=O)Oc1ccnc(C=O)n1, CC(=O)Oc1cc[nH+]c(C=O)n1, 907
hydroxymethyl: O=Cc1nccc(CO)n1, O=Cc1nc(CO)cc[nH+]1, 907
isopropyl: CC(C)c1ccnc(C=O)n1, CC(C)c1cc[nH+]c(C=O)n1, 917
benzyl: O=Cc1nccc(Cc2ccccc2)n1, O=Cc1nc(Cc2ccccc2)cc[nH+]1, 922
isopropenyl: C=C(C)c1ccnc(C=O)n1, C=C(C)c1cc[nH+]c(C=O)n1, 922
cyclopropyl: O=Cc1nccc(C2CC2)n1, O=Cc1nc(C2CC2)cc[nH+]1, 925
phenyl: O=Cc1nccc(-c2ccccc2)n1, O=Cc1nc(-c2ccccc2)cc[nH+]1, 928
dimethylamino: CN(C)c1ccnc(C=O)n1, CN(C)c1cc[nH+]c(C=O)n1, 973